# Computed conformers (isolated molecules, atoms numbered as in the SMILES, hydrogens last, from a machine-learned potential, ±0.1 kcal/mol)

## O=C1NC(=O)[C@H](C(F)F)[C@H]1F

conformer,shape,ΔE (kcal/mol)
1,C4-C6-C7-F8 180°,0.00
2,C4-C6-C7-F8 -53°,2.61
3,C4-C6-C7-F8 76°,2.85

## C[S@](=O)C=C=CCc1ccc([N+](=O)[O-])cc1

conformer,shape,ΔE (kcal/mol)
1,C1-S2-C4-C5 -118°; C5-C6-C7-C8 -7°; C6-C7-C8-C9 87°; C10-C11-N12-O13 -180°,0.00
2,C1-S2-C4-C5 -118°; C5-C6-C7-C8 -116°; C6-C7-C8-C9 69°; C10-C11-N12-O13 -179°,1.61
3,C1-S2-C4-C5 -121°; C5-C6-C7-C8 -118°; C6-C7-C8-C9 76°; C10-C11-N12-O13 180°,1.62
4,C1-S2-C4-C5 -121°; C5-C6-C7-C8 119°; C6-C7-C8-C9 119°; C10-C11-N12-O13 0°,1.87
5,C1-S2-C4-C5 -119°; C5-C6-C7-C8 116°; C6-C7-C8-C9 -40°; C10-C11-N12-O13 -179°,1.96

## CSCOC(=O)NCCO

conformer,shape,ΔE (kcal/mol)
1,C1-S2-C3-O4 -70°; S2-C3-O4-C5 179°; C3-O4-C5-O6 4°; O4-C5-N7-C8 -171°; C5-N7-C8-C9 -66°; hydrogen bond O10-H···O6 1.88 Å,0.00
2,C1-S2-C3-O4 71°; S2-C3-O4-C5 -170°; C3-O4-C5-O6 -2°; O4-C5-N7-C8 171°; C5-N7-C8-C9 73°; hydrogen bond O10-H···O6 1.89 Å,0.02
3,C1-S2-C3-O4 70°; S2-C3-O4-C5 -178°; C3-O4-C5-O6 -1°; O4-C5-N7-C8 169°; C5-N7-C8-C9 -85°,0.52
4,C1-S2-C3-O4 70°; S2-C3-O4-C5 -180°; C3-O4-C5-O6 0°; O4-C5-N7-C8 171°; C5-N7-C8-C9 156°,0.85
5,C1-S2-C3-O4 -70°; S2-C3-O4-C5 -177°; C3-O4-C5-O6 -1°; O4-C5-N7-C8 173°; C5-N7-C8-C9 160°,1.31

## C=CC/C=C/N[C@H](C=C)[C@H]1CO1

conformer,shape,ΔE (kcal/mol)
1,C1-C2-C3-C4 8°; C2-C3-C4-C5 -118°; C4-C5-N6-C7 -16°; C5-N6-C7-C8 -67°; N6-C7-C8-C9 123°,0.00
2,C1-C2-C3-C4 -10°; C2-C3-C4-C5 113°; C4-C5-N6-C7 -15°; C5-N6-C7-C8 -68°; N6-C7-C8-C9 124°,0.48
3,C1-C2-C3-C4 -115°; C2-C3-C4-C5 13°; C4-C5-N6-C7 -16°; C5-N6-C7-C8 -67°; N6-C7-C8-C9 125°,0.94
4,C1-C2-C3-C4 -118°; C2-C3-C4-C5 -114°; C4-C5-N6-C7 146°; C5-N6-C7-C8 -64°; N6-C7-C8-C9 118°,1.01
5,C1-C2-C3-C4 -118°; C2-C3-C4-C5 -121°; C4-C5-N6-C7 -16°; C5-N6-C7-C8 -71°; N6-C7-C8-C9 -115°,1.01

## C=CC/C=C\N[C@H](C=C)[C@H]1CO1

conformer,shape,ΔE (kcal/mol)
1,C1-C2-C3-C4 116°; C2-C3-C4-C5 -72°; C4-C5-N6-C7 164°; C5-N6-C7-C8 -72°; N6-C7-C8-C9 -4°,0.00
2,C1-C2-C3-C4 2°; C2-C3-C4-C5 -102°; C4-C5-N6-C7 158°; C5-N6-C7-C8 -75°; N6-C7-C8-C9 -4°,0.93
3,C1-C2-C3-C4 120°; C2-C3-C4-C5 -66°; C4-C5-N6-C7 155°; C5-N6-C7-C8 -73°; N6-C7-C8-C9 -113°,1.06
4,C1-C2-C3-C4 -118°; C2-C3-C4-C5 116°; C4-C5-N6-C7 -147°; C5-N6-C7-C8 -150°; N6-C7-C8-C9 -116°,1.36
5,C1-C2-C3-C4 -119°; C2-C3-C4-C5 -103°; C4-C5-N6-C7 -144°; C5-N6-C7-C8 -65°; N6-C7-C8-C9 128°,1.53

## CP(C)[C@H]1CN1C(=O)OC#N

conformer,shape,ΔE (kcal/mol)
1,C1-P2-C4-C5 -136°; C5-N6-C7-O8 41°; N6-C7-O9-C10 -177°,0.00
2,C1-P2-C4-C5 108°; C5-N6-C7-O8 45°; N6-C7-O9-C10 -177°,0.50
3,C1-P2-C4-C5 76°; C5-N6-C7-O8 -34°; N6-C7-O9-C10 0°,0.74
4,C1-P2-C4-C5 -159°; C5-N6-C7-O8 18°; N6-C7-O9-C10 -9°,1.48
5,C1-P2-C4-C5 -20°; C5-N6-C7-O8 43°; N6-C7-O9-C10 -177°,1.83